Calculated conformers (isolated molecules, atoms numbered as in the SMILES, hydrogens last, from a machine-learned potential, ±0.004 eV):

CN[C@@](F)(O[C@@H](C)C(F)F)[P@@](c1nn[nH]n1)[C@H](Cl)C(SC)SC

conformer,shape,ΔE (eV)
1,C1-N2-C3-F4 -62°; N2-C3-O5-C6 -162°; C3-O5-C6-C7 107°; O5-C6-C8-F9 -64°; N2-C3-P11-C12 -68°; hydrogen bond N2-H···N13 2.10 Å,0.000
2,C1-N2-C3-F4 -75°; N2-C3-O5-C6 -146°; C3-O5-C6-C7 85°; O5-C6-C8-F9 -177°; N2-C3-P11-C12 147°,0.156
3,C1-N2-C3-F4 -47°; N2-C3-O5-C6 37°; C3-O5-C6-C7 92°; O5-C6-C8-F9 60°; N2-C3-P11-C12 67°; hydrogen bond N2-H···N13 2.10 Å,0.172
4,C1-N2-C3-F4 -67°; N2-C3-O5-C6 -121°; C3-O5-C6-C7 149°; O5-C6-C8-F9 63°; N2-C3-P11-C12 -65°; hydrogen bond N2-H···N16 2.19 Å,0.225
5,C1-N2-C3-F4 -48°; N2-C3-O5-C6 61°; C3-O5-C6-C7 152°; O5-C6-C8-F9 -62°; N2-C3-P11-C12 -173°,0.275

CN[C@@](F)(O[C@@H](C)C(F)F)[P@](c1nn[nH]n1)[C@H](Cl)C(SC)SC

conformer,shape,ΔE (eV)
1,C1-N2-C3-F4 60°; N2-C3-O5-C6 -57°; C3-O5-C6-C7 126°; O5-C6-C8-F9 178°; N2-C3-P11-C12 -61°,0.000
2,C1-N2-C3-F4 -58°; N2-C3-O5-C6 -142°; C3-O5-C6-C7 91°; O5-C6-C8-F9 172°; N2-C3-P11-C12 -180°,0.074
3,C1-N2-C3-F4 -64°; N2-C3-O5-C6 -142°; C3-O5-C6-C7 169°; O5-C6-C8-F9 178°; N2-C3-P11-C12 62°; hydrogen bond N2-H···N13 2.12 Å,0.077
4,C1-N2-C3-F4 -70°; N2-C3-O5-C6 -167°; C3-O5-C6-C7 101°; O5-C6-C8-F9 66°; N2-C3-P11-C12 50°; hydrogen bond N2-H···N13 2.06 Å,0.152
5,C1-N2-C3-F4 -53°; N2-C3-O5-C6 71°; C3-O5-C6-C7 111°; O5-C6-C8-F9 70°; N2-C3-P11-C12 148°,0.256

CN[C@@](F)(O[C@H](C)C(F)F)[P@@](c1nn[nH]n1)[C@H](Cl)C(SC)SC

conformer,shape,ΔE (eV)
1,C1-N2-C3-F4 -67°; N2-C3-O5-C6 -169°; C3-O5-C6-C7 -115°; O5-C6-C8-F9 176°; N2-C3-P11-C12 -59°; hydrogen bond N2-H···N13 2.10 Å,0.000
2,C1-N2-C3-F4 -67°; N2-C3-O5-C6 -167°; C3-O5-C6-C7 -133°; O5-C6-C8-F9 -176°; N2-C3-P11-C12 -60°; hydrogen bond N2-H···N16 2.19 Å,0.021
3,C1-N2-C3-F4 -59°; N2-C3-O5-C6 80°; C3-O5-C6-C7 -65°; O5-C6-C8-F9 -180°; N2-C3-P11-C12 46°,0.123
4,C1-N2-C3-F4 -22°; N2-C3-O5-C6 -44°; C3-O5-C6-C7 -87°; O5-C6-C8-F9 -63°; N2-C3-P11-C12 153°,0.264
5,C1-N2-C3-F4 -58°; N2-C3-O5-C6 -136°; C3-O5-C6-C7 -157°; O5-C6-C8-F9 -177°; N2-C3-P11-C12 82°,0.360

CN(C)[C@@H]1CN=NN1

conformer,shape,ΔE (eV)
1,C1-N2-C4-C5 -175°,0.000
2,C1-N2-C4-C5 -173°,0.116
3,C1-N2-C4-C5 -73°,0.134
4,C1-N2-C4-C5 -69°,0.156